Proton affinities, calculated (isolated molecules, 298.15 K, ±2 kJ/mol)

CN(C)CC(=O)NCC(=O)O:

ion formed,atom,proton affinity (kJ/mol)
C[NH+](C)CC(=O)NCC(=O)O,N,965
CN(C)CC(=[OH+])NCC(=O)O,O,914

C=Cc1[nH]c(C(C=C)OC(C)C(C)=O)nc1C(F)(F)F:

ion formed,atom,proton affinity (kJ/mol)
C=Cc1[nH]c(C(C=C)OC(C)C(C)=O)[nH+]c1C(F)(F)F,N,969
C=Cc1[nH]c(C(C=C)[OH+]C(C)C(C)=O)nc1C(F)(F)F,O,852

C#Cc1coc(O)n1:

ion formed,atom,proton affinity (kJ/mol)
C#Cc1coc(O)[nH+]1,N,883
C#Cc1coc([OH2+])n1,O,646